Calculated reaction thermochemistry (gas phase, 298.15 K, ±3 kJ/mol)

{"reaction": "COCN + N#CC(N)C(=O)O -> COCNC(=O)C(N)C#N + O", "type": "reverse of the hydrolysis of the C(=O)-N bond", "reaction_enthalpy_kj_per_mol": -31.1, "gibbs_energy_of_reaction_kj_per_mol": -23.4}
{"reaction": "COCN + NC(C(=O)O)C(=O)O -> COCNC(=O)C(N)C(=O)O + O", "type": "reverse of the hydrolysis of the C(=O)-N bond", "reaction_enthalpy_kj_per_mol": -35.3, "gibbs_energy_of_reaction_kj_per_mol": -29.0}
{"reaction": "COC(=O)C(C)N + COCNC=O -> COCNC(=O)C(N)C(=O)OC + C", "type": "reverse of the exchange of groups with methane", "reaction_enthalpy_kj_per_mol": -42.9, "gibbs_energy_of_reaction_kj_per_mol": -29.1}
{"reaction": "CC(C)(C)C(N)C(=O)NCOCCl + Cl -> COCNC(=O)C(N)C(C)(C)C + ClCl", "type": "reverse of the chlorination of a saturated carbon", "reaction_enthalpy_kj_per_mol": 129.7, "gibbs_energy_of_reaction_kj_per_mol": 127.1}
{"reaction": "COCNC(=O)C(N)C(C)=NO + O -> COCNC(=O)C(N)C(C)=O + NO", "type": "reverse of the oxime formation", "reaction_enthalpy_kj_per_mol": 37.7, "gibbs_energy_of_reaction_kj_per_mol": 30.8}
{"reaction": "CC + CCC(N)C(=O)NCOC -> COCNC(=O)C(N)C(C)C + C", "type": "reverse of the exchange of groups with methane", "reaction_enthalpy_kj_per_mol": -18.3, "gibbs_energy_of_reaction_kj_per_mol": -13.4}
{"reaction": "COCNC(=O)C(N)C(O)C#N -> COCNC(=O)C(N)C=O + C#N", "type": "reverse of the addition of hydrogen cyanide to the carbonyl group", "reaction_enthalpy_kj_per_mol": 57.5, "gibbs_energy_of_reaction_kj_per_mol": 8.7}
{"reaction": "CC(N)F + COCNC=O -> COCNC(=O)C(N)F + C", "type": "reverse of the exchange of groups with methane", "reaction_enthalpy_kj_per_mol": -19.0, "gibbs_energy_of_reaction_kj_per_mol": -10.0}